Geometry, computed (isolated molecules, Å, at the energy minimum):

**CN[C@H]1[C@@H](B(O)O)CC[C@H]1C(C)=O, C8H16BNO3**

29
C8H16BNO3
H -0.69 3.17 0.76
H 3.71 0.56 -2.99
H 0.57 -1.31 2.11
C 0.54 -1.65 1.07
H -0.97 2.67 -0.91
O 3.10 -0.10 -2.66
H -3.29 -0.34 -0.18
C -1.75 -0.53 1.30
C -0.90 2.32 0.12
H -1.88 1.91 0.41
B 2.27 0.42 -1.71
C 1.23 -0.55 -1.01
H -3.44 -1.75 0.85
H 2.34 -0.45 0.86
H 1.69 1.90 -0.69
H 2.47 -2.01 0.07
C 1.78 -1.19 0.28
O 2.37 1.73 -1.37
O -1.47 0.00 2.35
H -3.85 -0.15 1.51
H 0.33 1.13 1.20
H -1.12 -1.76 -0.33
C -0.07 0.10 -0.52
N 0.19 1.35 0.22
H -0.73 0.35 -1.35
C -3.18 -0.69 0.85
H 0.96 -1.35 -1.69
H 0.45 -2.74 1.09
C -0.68 -1.03 0.36

Rotational constants (GHz): 1.420, 0.515, 0.440

**CC(=O)/C=C/C(=O)CS, C6H8O2S**

17
C6H8O2S
H -1.29 -2.06 2.68
C 0.79 -0.67 1.37
C -0.77 1.24 -2.35
C 0.18 -0.20 2.67
H 1.55 -1.12 -1.14
H -0.48 2.10 -1.76
O 0.84 -0.17 -3.40
H 0.75 -0.58 3.50
C 0.27 -0.05 0.12
C 0.77 -0.38 -1.07
C 0.32 0.20 -2.36
H -0.52 0.69 0.22
H 0.14 0.88 2.71
H -1.68 0.83 -1.92
H -0.97 1.56 -3.37
S -1.55 -0.75 2.76
O 1.65 -1.52 1.36

Rotational constants (GHz): 2.579, 0.610, 0.522

**N=C(CCCO)Cc1ccccc1, C11H15NO**

28
C11H15NO
N -0.04 -1.70 0.64
H -1.96 -1.63 -3.20
H 0.42 0.65 -1.53
H -1.53 -0.13 -2.40
C 1.72 2.42 2.73
H 3.35 0.46 0.49
O -2.76 -0.64 -0.08
H 0.40 -1.12 1.36
H -0.64 -2.91 -1.46
H -2.10 -1.10 0.45
H 3.76 1.81 2.52
C 1.25 0.90 0.43
C -1.70 -1.19 -2.23
H 1.91 -0.24 -1.27
C 2.53 0.99 0.97
C -2.89 -1.35 -1.30
H 1.90 3.01 3.61
C 0.43 2.33 2.20
C -0.42 -1.87 -1.72
C 2.76 1.75 2.11
H 0.32 -1.87 -2.52
C 0.17 -1.20 -0.51
H -0.80 1.49 0.66
H -0.39 2.85 2.68
H -3.07 -2.42 -1.11
C 0.20 1.57 1.06
C 0.97 0.06 -0.79
H -3.78 -0.96 -1.78

Rotational constants (GHz): 1.713, 0.433, 0.383

**CC(=O)CC(=O)NCC=O, C6H9NO3**

19
C6H9NO3
O -0.07 -1.08 2.08
H -2.16 0.74 2.21
C 1.48 -0.15 -1.10
C -2.18 0.39 1.17
C 1.45 -0.33 0.41
N -0.88 0.40 0.58
O 0.70 0.58 -1.68
H -0.73 0.88 -0.30
H 1.99 -1.23 0.70
H 2.56 -0.64 -2.88
C 2.55 -0.91 -1.83
H -2.61 -0.61 1.20
H -4.15 1.33 0.80
H 2.36 -1.98 -1.72
H 3.52 -0.71 -1.38
H 1.99 0.52 0.83
C -3.12 1.28 0.40
O -2.80 1.89 -0.59
C 0.09 -0.38 1.09

Rotational constants (GHz): 2.053, 0.810, 0.598

**C[Si](C)(C)c1nocc1/C=N\O, C7H12N2O2Si**

24
C7H12N2O2Si
C 0.97 -1.23 -1.59
Si -0.81 0.20 1.12
C 0.35 0.85 -0.23
C 1.70 1.20 -1.93
C -1.29 1.63 2.19
C 1.03 0.19 -1.30
N 1.54 -1.89 -2.52
H -0.51 -1.47 2.90
H -2.84 0.20 -0.30
H 2.68 -1.68 -3.97
C -2.29 -0.55 0.28
H -0.42 2.09 2.66
N 0.60 2.14 -0.24
O 2.32 -1.06 -3.33
H 1.02 -0.67 2.54
H 0.41 -1.94 1.48
H 2.35 1.22 -2.78
H -2.98 -0.97 1.02
H 0.36 -1.85 -0.94
H -1.98 1.30 2.98
O 1.47 2.36 -1.33
H -1.80 2.40 1.60
C 0.12 -1.09 2.10
H -2.01 -1.36 -0.40

Rotational constants (GHz): 1.251, 0.552, 0.436